# Calculated electron affinities of radicals (isolated molecules, 298.15 K, ±0.7 kcal/mol)

radical	anion	electron affinity (kcal/mol)
CCO[C](C(=O)c1nnc(COC)c(CO)n1)c1nnon1	CCO[C-](C(=O)c1nnc(COC)c(CO)n1)c1nnon1	68.5
CCOC(C(=O)c1nnc(COC)c(C[O])n1)c1nnon1	CCOC(C(=O)c1nnc(COC)c(C[O-])n1)c1nnon1	69.6